Isomers (computed, isolated molecules, 298.15 K, ±0.014 eV)

**C14H20ClN3O3S**

isomer,enthalpy above the lowest of these (eV)
CC(=O)[C@@H]1CO[C@@H](C(=O)Nc2ccns2)N[C@@]1(Cl)C(C)(C)C,0.000
CC(=O)[C@@H]1CO[C@H](C(=O)Nc2ccns2)N[C@]1(Cl)C(C)(C)C,0.056
CC(=O)[C@@H]1CO[C@@H](C(=O)Nc2ccns2)N[C@]1(Cl)C(C)(C)C,0.147
CC(=O)[C@@H]1CO[C@H](C(=O)Nc2ccns2)N[C@@]1(Cl)C(C)(C)C,0.179

**C11H10N8O2**

isomer,enthalpy above the lowest of these (eV)
CC(=O)c1nncc(CCO)c1/N=C\c1nnn(C#N)n1,0.000
CC(=O)c1nncc(CCO)c1/N=C/c1nnn(C#N)n1,0.005